Bond lengths and angles, calculated (isolated molecules, atoms numbered as in the SMILES, hydrogens last):

CP(C)[C@H](O)C(=O)CS(C)(=O)=O

bond: length (Å)
- C1-P2: 1.833
- P2-C3: 1.831
- P2-C4: 1.885
- C4-O5: 1.401
- C4-C6: 1.500
- C6=O7: 1.216
- C6-C8: 1.509
- C8-S9: 1.789
- S9-C10: 1.763
- S9=O11: 1.430
- S9=O12: 1.434

angle: value (degrees)
- C1-P2-C3: 99.9
- C1-P2-C4: 98.7
- C3-P2-C4: 97.0
- P2-C4-O5: 113.6
- P2-C4-C6: 109.3
- O5-C4-C6: 110.6
- C4-C6-O7: 120.5
- C4-C6-C8: 118.4
- O7-C6-C8: 121.0
- C6-C8-S9: 110.8
- C8-S9-C10: 104.1
- C8-S9-O11: 107.1
- C8-S9-O12: 107.1
- C10-S9-O11: 108.6

CSc1cnon1

bond: length (Å)
- C1-S2: 1.800
- S2-C3: 1.733
- C3:C4: 1.426
- C4:N5: 1.298
- N5:O6: 1.363
- O6:N7: 1.380
- N7:C3: 1.305

angle: value (degrees)
- C1-S2-C3: 99.3
- S2-C3-C4: 126.7
- S2-C3-N7: 124.8
- C4-C3-N7: 108.6
- C3-C4-N5: 108.9
- C4-N5-O6: 106.0
- N5-O6-N7: 111.1
- O6-N7-C3: 105.4